Conformers, computed (gas phase, atoms numbered as in the SMILES, hydrogens last, ±0.1 kcal/mol)

C(#C[C@@H]1CCC[C@H]2CCOC[C@@H]2C1)c1ccccc1:

conformer  shape                                       relative energy (kcal/mol)
1          C6 on C7 equatorial; C13 on C12 equatorial  0.00
2          differs in other angles                     4.26
3          C6 on C7 equatorial; C13 on C12 equatorial  4.32
4          differs in other angles                     4.85
5          differs in other angles                     5.90

C(#C[C@@H]1CCC[C@H]2CCOC[C@H]2C1)c1ccccc1:

conformer  shape                                  relative energy (kcal/mol)
1          C6 on C7 equatorial; C13 on C12 axial  0.00
2          C6 on C7 equatorial; C13 on C12 axial  1.78
3          differs in other angles                7.15
4          differs in other angles                7.15
5          differs in other angles                7.26

C(#C[C@@H]1CCC[C@@H]2NCC[C@@H]12)c1ccccc1:

conformer  shape                                                            relative energy (kcal/mol)
1          C2 on C3 equatorial; N8 on C7 equatorial; C10 on C11 equatorial  0.00
2          C2 on C3 equatorial; N8 on C7 equatorial; C10 on C11 equatorial  0.10
3          differs in other angles                                          5.80
4          differs in other angles                                          5.92